## Computed bond strengths (gas phase, 298.15 K, some bonds left out, from a machine-learned potential, ±0.019 eV)

### CSC(C)CCC=O

| bond | radicals formed | bond dissociation enthalpy (eV) |
| --- | --- | --- |
| C-S | C[S] + C[CH]CCC=O | 3.145 |
| C-S | [CH3] + CC([S])CCC=O | 3.191 |
| C-C | [CH2]C(C)SC + [CH2]C=O | 3.577 |
| C-C | C[CH]SC + [CH2]CC=O | 3.586 |
| C-C | CS[CH]CCC=O + [CH3] | 3.592 |
| C-C | [CH2]CC(C)SC + [CH]=O | 3.671 |
| C-H | CSC(C)CC[C]=O + [H] | 3.890 |
| C-H | CSC(C)C[CH]C=O + [H] | 3.952 |
| C-H | CS[C](C)CCC=O + [H] | 4.027 |
| C-H | [CH2]SC(C)CCC=O + [H] | 4.058 |
| C-H | CSC(C)[CH]CC=O + [H] | 4.264 |
| C-H | [CH2]C(CCC=O)SC + [H] | 4.392 |

### O=C(O)CCC(=O)O

| bond | radicals formed | bond dissociation enthalpy (eV) |
| --- | --- | --- |
| C-C | [CH2]C(=O)O + [CH2]C(=O)O | 3.618 |
| C-C | O=[C]O + [CH2]CC(=O)O | 4.065 |
| C-H | O=C(O)[CH]CC(=O)O + [H] | 4.149 |
| C-O | O=[C]CCC(=O)O + [OH] | 4.783 |
| O-H | [O]C(=O)CCC(=O)O + [H] | 4.800 |

### CN(C)C1CC1=O

| bond | radicals formed | bond dissociation enthalpy (eV) |
| --- | --- | --- |
| C-N | [CH3] + C[N]C1CC1=O | 3.264 |
| C-H | CN(C)[C]1CC1=O + [H] | 3.636 |
| C-H | [CH2]N(C)C1CC1=O + [H] | 4.046 |

### CCCC=NO

| bond | radicals formed | bond dissociation enthalpy (eV) |
| --- | --- | --- |
| N-O | CCCC=[N] + [OH] | 2.667 |
| C-C | [CH2]C + [CH2]C=NO | 3.228 |
| O-H | CCCC=N[O] + [H] | 3.651 |
| C-H | CC[CH]C=NO + [H] | 3.694 |
| C-C | [CH3] + [CH2]CC=NO | 3.898 |
| C-C | [CH2]CC + [CH]=NO | 4.203 |
| C-H | C[CH]CC=NO + [H] | 4.311 |
| C-H | [CH2]CCC=NO + [H] | 4.398 |
| C-H | CCC[C]=NO + [H] | 4.501 |

### BrC1CCC(Br)C1

| bond | radicals formed | bond dissociation enthalpy (eV) |
| --- | --- | --- |
| C-Br | [Br] + BrC1C[CH]CC1 | 2.949 |
| C-H | BrC1[CH]C(Br)CC1 + [H] | 3.966 |
| C-H | Br[C]1CCC(Br)C1 + [H] | 4.145 |
| C-H | BrC1[CH]CC(Br)C1 + [H] | 4.159 |

### CC(OO)[N+](=O)[O-]

| bond | radicals formed | bond dissociation enthalpy (eV) |
| --- | --- | --- |
| O-O | CC([O])[N+](=O)[O-] + [OH] | 2.035 |
| C-O | C[CH][N+](=O)[O-] + [O]O | 3.033 |
| O-H | CC(O[O])[N+](=O)[O-] + [H] | 4.039 |
| C-H | [CH2]C(OO)[N+](=O)[O-] + [H] | 4.509 |

### CCC1CCCC(O)S1

| bond | radicals formed | bond dissociation enthalpy (eV) |
| --- | --- | --- |
| C-C | [CH2]C + OC1CCC[CH]S1 | 3.624 |
| C-C | [CH3] + [CH2]C1CCCC(O)S1 | 3.870 |
| C-O | CCC1CCC[CH]S1 + [OH] | 3.935 |
| C-H | CCC1CCC[C](O)S1 + [H] | 4.008 |
| C-H | CC[C]1CCCC(O)S1 + [H] | 4.050 |
| C-H | C[CH]C1CCCC(O)S1 + [H] | 4.246 |
| C-H | CCC1[CH]CCC(O)S1 + [H] | 4.258 |
| C-H | CCC1CC[CH]C(O)S1 + [H] | 4.315 |
| C-H | CCC1C[CH]CC(O)S1 + [H] | 4.320 |
| C-H | [CH2]CC1CCCC(O)S1 + [H] | 4.395 |
| O-H | CCC1CCCC([O])S1 + [H] | 4.463 |

### [O-][N+]#CO

| bond | radicals formed | bond dissociation enthalpy (eV) |
| --- | --- | --- |
| O-H | [O]C#[N+][O-] + [H] | 2.457 |
| C-O | [C]#[N+][O-] + [OH] | 3.738 |